# Reaction enthalpies from bond strengths, calculated (isolated molecules, 298.15 K, bond dissociation enthalpies in kcal/mol, from a machine-learned potential, ±0.6 kcal/mol)

CC(=O)CC(O)COP(=O)(O)O + ClCl → Cl + CC(=O)CC(O)(Cl)COP(=O)(O)O; broken H-C in CC(=O)CC(O)COP(=O)(O)O 93.6, Cl-Cl in ClCl 57.8; formed H-Cl in Cl 103.0, C-Cl in CC(=O)CC(O)(Cl)COP(=O)(O)O 78.2; ΔH 151.4 - 181.2 = -29.8 kcal/mol

CC(C)C1C(=O)NC(=O)C1OC(F)(F)F + C → CC(C)(C)C1C(=O)NC(=O)C1OC(F)(F)F + [H][H]; broken C-H in CC(C)C1C(=O)NC(=O)C1OC(F)(F)F 97.3, C-H in C 104.7; formed C-C in CC(C)(C)C1C(=O)NC(=O)C1OC(F)(F)F 86.5, H-H in [H][H] 104.1; ΔH 202.0 - 190.6 = 11.4 kcal/mol